Computed positions (Å) and forces (meV/Å, ±9), a distorted molecule. Atoms in the order of the SMILES, hydrogens last

## C=C(C)[C@@H](Cl)CCF

Energy above the relaxed shape: 960 meV

| atom | x (Å) | y (Å) | z (Å) | Fx (meV/Å) | Fy (meV/Å) | Fz (meV/Å) |
| --- | --- | --- | --- | --- | --- | --- |
| C1 | 1.548 | -0.165 | 1.802 | 3805 | 2882 | 5864 |
| C2 | 0.873 | -0.559 | 0.837 | -4547 | -3015 | -6820 |
| C3 | 0.399 | -1.984 | 0.604 | 3750 | -691 | 2321 |
| C4 | 0.409 | 0.354 | -0.303 | 1668 | 1660 | 1154 |
| Cl5 | 1.267 | 0.070 | -1.865 | 85 | -455 | 96 |
| C6 | -1.059 | 0.417 | -0.558 | -1135 | -537 | 1399 |
| C7 | -1.528 | 1.555 | -1.457 | 3767 | -112 | 2524 |
| F8 | -1.204 | 2.790 | -0.851 | -185 | -614 | -224 |
| H9 | 1.826 | 0.902 | 1.926 | -145 | -754 | -267 |
| H10 | 1.877 | -0.789 | 2.658 | -364 | 200 | -836 |
| H11 | 0.758 | -2.414 | -0.319 | 22 | 205 | -475 |
| H12 | 0.946 | -2.581 | 1.424 | -1179 | 471 | -1128 |
| H13 | -0.625 | -2.122 | 0.686 | -1956 | -127 | 220 |
| H14 | 0.814 | 1.328 | -0.008 | -444 | 131 | -259 |
| H15 | -1.349 | -0.581 | -0.921 | -253 | 489 | -359 |
| H16 | -1.571 | 0.500 | 0.440 | 421 | 95 | -747 |
| H17 | -0.970 | 1.487 | -2.333 | 509 | 191 | -1758 |
| H18 | -2.519 | 1.518 | -1.561 | -3819 | -16 | -703 |